## Bond lengths and angles (computed, gas phase, atoms numbered as in the SMILES, hydrogens last)

### CN(c1ncn[nH]1)[C@H]1C[C@@H]2CS[C@H](OC(F)(F)F)C[C@H]21

| bond | length (Å) |
| --- | --- |
| C1-N2 | 1.457 |
| N2-C3 | 1.372 |
| C3:N4 | 1.323 |
| N4:C5 | 1.362 |
| C5:N6 | 1.314 |
| N6:N7 | 1.367 |
| N2-C8 | 1.454 |
| C8-C9 | 1.554 |
| C9-C10 | 1.540 |
| C10-C11 | 1.504 |
| C11-S12 | 1.824 |
| S12-C13 | 1.810 |
| C13-O14 | 1.451 |
| O14-C15 | 1.339 |
| C15-F16 | 1.334 |
| C15-F17 | 1.341 |
| C15-F18 | 1.321 |
| C13-C19 | 1.530 |
| C19-C20 | 1.511 |
| N7:C3 | 1.350 |
| C20-C8 | 1.560 |
| C20-C10 | 1.530 |

| angle | value (degrees) |
| --- | --- |
| C1-N2-C3 | 115.3 |
| C1-N2-C8 | 119.4 |
| C3-N2-C8 | 115.2 |
| N2-C3-N4 | 126.4 |
| N2-C3-N7 | 123.9 |
| N4-C3-N7 | 109.7 |
| C3-N4-C5 | 102.5 |
| N4-C5-N6 | 116.0 |
| C5-N6-N7 | 101.5 |
| N6-N7-C3 | 110.2 |
| N2-C8-C9 | 113.4 |
| N2-C8-C20 | 112.5 |
| C9-C8-C20 | 85.9 |
| C8-C9-C10 | 87.4 |

### C=C(C)[C@H]1C(=O)NC(=O)[C@@H]1c1ccccc1

| bond | length (Å) |
| --- | --- |
| C1=C2 | 1.334 |
| C2-C3 | 1.500 |
| C2-C4 | 1.502 |
| C4-C5 | 1.524 |
| C5=O6 | 1.204 |
| C5-N7 | 1.385 |
| N7-C8 | 1.385 |
| C8=O9 | 1.203 |
| C8-C10 | 1.524 |
| C10-C11 | 1.502 |
| C11:C12 | 1.395 |
| C12:C13 | 1.390 |
| C13:C14 | 1.391 |
| C14:C15 | 1.390 |
| C15:C16 | 1.391 |
| C10-C4 | 1.548 |
| C16:C11 | 1.393 |

| angle | value (degrees) |
| --- | --- |
| C1-C2-C3 | 122.7 |
| C1-C2-C4 | 120.3 |
| C3-C2-C4 | 117.0 |
| C2-C4-C5 | 114.0 |
| C2-C4-C10 | 114.6 |
| C5-C4-C10 | 104.2 |
| C4-C5-O6 | 127.8 |
| C4-C5-N7 | 107.2 |
| O6-C5-N7 | 125.0 |
| C5-N7-C8 | 114.8 |
| N7-C8-O9 | 124.9 |
| N7-C8-C10 | 107.0 |
| O9-C8-C10 | 128.1 |
| C8-C10-C11 | 115.1 |